**Computed bond strengths (isolated molecules, 298.15 K, ±1.5 kJ/mol)**

CBO

bond: radicals formed | bond dissociation enthalpy (kJ/mol)
C-B: [CH3] + [BH]O | 437
B-O: [BH]C + [OH] | 634
C-H: [CH2]BO + [H] | 407
B-H: C[B]O + [H] | 435
O-H: CB[O] + [H] | 431

CBOC

C-B: [CH3] + [BH]OC | 442
B-O: [BH]C + C[O] | 588
C-O: CB[O] + [CH3] | 331
C-H: [CH2]BOC + [H] | 407
B-H: C[B]OC + [H] | 436
C-H: [CH2]OBC + [H] | 410